**Bond lengths and angles of CN[C@]1(CC(N)=O)CCC[C@H]1N (calculated, gas phase, atoms numbered as in the SMILES, hydrogens last)**

bond	length (Å)
C1-N2	1.459
N2-C3	1.478
C3-C4	1.532
C4-C5	1.517
C5-N6	1.359
C5=O7	1.221
C3-C8	1.534
C8-C9	1.530
C9-C10	1.548
C10-C11	1.540
C11-N12	1.461
C11-C3	1.543

angle	value (degrees)
C1-N2-C3	116.1
N2-C3-C4	109.5
N2-C3-C8	113.6
N2-C3-C11	106.6
C4-C3-C8	112.3
C4-C3-C11	113.3
C8-C3-C11	101.4
C3-C4-C5	113.7
C4-C5-N6	115.1
C4-C5-O7	121.9
N6-C5-O7	123.1
C3-C8-C9	103.8
C8-C9-C10	104.9
C9-C10-C11	106.4